# Calculated deprotonation enthalpies (isolated molecules, 298.15 K, ±2 kJ/mol)

## CN(C)C(N)(C#N)CC#N

{"ion_formed": "CN(C)C(N)(C#N)[CH-]C#N", "atom": "C", "deprotonation_enthalpy_kj_per_mol": 1481}
{"ion_formed": "CN(C)C([NH-])(C#N)CC#N", "atom": "N", "deprotonation_enthalpy_kj_per_mol": 1516}

## CN(C)C(N)(C#N)CN

{"ion_formed": "CN(C)C([NH-])(C#N)CN", "atom": "N", "deprotonation_enthalpy_kj_per_mol": 1538}
{"ion_formed": "CN(C)C(N)(C#N)C[NH-]", "atom": "N", "deprotonation_enthalpy_kj_per_mol": 1577}

## CN(C)CC(N)(C#N)CO

{"ion_formed": "CN(C)CC(N)(C#N)C[O-]", "atom": "O", "deprotonation_enthalpy_kj_per_mol": 1494}
{"ion_formed": "CN(C)CC([NH-])(C#N)CO", "atom": "N", "deprotonation_enthalpy_kj_per_mol": 1536}

## COC(=O)C(C)(N)C#N

{"ion_formed": "COC(=O)C(C)([NH-])C#N", "atom": "N", "deprotonation_enthalpy_kj_per_mol": 1543}

## COC(=O)CC(N)(C#N)CCl

{"ion_formed": "COC(=O)[CH-]C(N)(C#N)CCl", "atom": "C", "deprotonation_enthalpy_kj_per_mol": 1469}
{"ion_formed": "COC(=O)CC([NH-])(C#N)CCl", "atom": "N", "deprotonation_enthalpy_kj_per_mol": 1524}

## COC(=O)CC(N)(C#N)c1ccc(N)cc1

{"ion_formed": "COC(=O)[CH-]C(N)(C#N)c1ccc(N)cc1", "atom": "C", "deprotonation_enthalpy_kj_per_mol": 1491}
{"ion_formed": "COC(=O)CC(N)(C#N)c1ccc([NH-])cc1", "atom": "N", "deprotonation_enthalpy_kj_per_mol": 1499}
{"ion_formed": "COC(=O)CC([NH-])(C#N)c1ccc(N)cc1", "atom": "N", "deprotonation_enthalpy_kj_per_mol": 1554}

## COC(=O)CC(N)C#N

{"ion_formed": "COC(=O)[CH-]C(N)C#N", "atom": "C", "deprotonation_enthalpy_kj_per_mol": 1492}
{"ion_formed": "COC(=O)C[C-](N)C#N", "atom": "C", "deprotonation_enthalpy_kj_per_mol": 1550}
{"ion_formed": "COC(=O)CC([NH-])C#N", "atom": "N", "deprotonation_enthalpy_kj_per_mol": 1564}

## COC(C)(N)C#N

{"ion_formed": "COC(C)([NH-])C#N", "atom": "N", "deprotonation_enthalpy_kj_per_mol": 1534}

## COC(N)(C#N)CC(=O)O

{"ion_formed": "COC(N)(C#N)CC(=O)[O-]", "atom": "O", "deprotonation_enthalpy_kj_per_mol": 1379}
{"ion_formed": "COC(N)(C#N)[CH-]C(=O)O", "atom": "C", "deprotonation_enthalpy_kj_per_mol": 1460}

## COC(N)(C#N)CC(C)C

{"ion_formed": "COC([NH-])(C#N)CC(C)C", "atom": "N", "deprotonation_enthalpy_kj_per_mol": 1522}

## COCC(C)(N)C#N

{"ion_formed": "COCC(C)([NH-])C#N", "atom": "N", "deprotonation_enthalpy_kj_per_mol": 1575}

## COCC(N)(C#N)CF

{"ion_formed": "COCC([NH-])(C#N)CF", "atom": "N", "deprotonation_enthalpy_kj_per_mol": 1550}